Computed enthalpies of isomers (isolated molecules, 298.15 K)

C19H26N2O3 (±0.015 eV)

isomer: ΔH relative to the lowest isomer listed (eV)
- CC(C)c1ccc(NC(=O)[C@@H]2CC[C@H]3CCC[C@@H]3C2)c([N+](=O)[O-])c1: 0.000
- CC(C)c1ccc(NC(=O)[C@@H]2CC[C@@H]3CCC[C@@H]3C2)c([N+](=O)[O-])c1: 0.021
- CC(C)c1ccc(NC(=O)[C@@H]2CC[C@H]3CCC[C@H]3C2)c([N+](=O)[O-])c1: 0.025
- CC(C)c1ccc(NC(=O)[C@@H]2CC[C@@H]3CCC[C@H]3C2)c([N+](=O)[O-])c1: 0.250

C11H9N3 (±0.01 eV)

- C(=N\c1cccnn1)/c1ccccc1: 0.000
- C(=N/c1cccnn1)/c1ccccc1: 0.263

C15H22N4Si (±0.04 eV)

- CNc1cccnc1[C@@H](C)c1cnc([Si](C)(C)C)cn1: 0.000
- CC(C)c1cnnnc1Nc1ccc([Si](C)(C)C)cc1: 1.188
- C[Si](C)(CCc1ccnc2nnncc12)C1CCCC1: 1.647